**Calculated binding of pairs of molecules (isolated molecules, best geometry found, against the relaxed molecules far apart, machine-learned potential, ±0.1 kcal/mol)**

| pair | binding energy (kcal/mol) | closest contact |
| --- | --- | --- |
| COCCBr with chlorobenzene (Clc1ccccc1) | 5.4 | H···C 2.79 Å |